# Isomers of C7H14O, calculated (isolated molecules, 298.15 K, machine-learned potential, ±0.18 kcal/mol)

isomer,enthalpy above the lowest of these (kcal/mol)
C[C@@H]1CC[C@@H](CO)C1,0.0
C[C@@H]1CC[C@H](CO)C1,0.2